**Electron affinities of radicals (calculated, isolated molecules, 298.15 K, machine-learned potential, ±0.02 eV)**

{"radical": "COC(=O)[N]CC(C)C", "anion": "COC(=O)[N-]CC(C)C", "electron_affinity_ev": 2.656}
{"radical": "COC(=O)[N]CC1CC1", "anion": "COC(=O)[N-]CC1CC1", "electron_affinity_ev": 2.675}